# Acidities (calculated, isolated molecules, 298.15 K, ±0.02 eV)

## C#CCCCCC(N)=O

ion formed: atom; deprotonation enthalpy (eV)
C#CCCCCC([NH-])=O: N; 15.477
[C-]#CCCCCC(N)=O: C; 15.838
C#CCCC[CH-]C(N)=O: C; 16.008

## C#CCCCCCC

[C-]#CCCCCCC: C; 16.460